Geometry (computed, isolated molecules, Å, at the energy minimum):

CN[C@H]1CC[C@@H](/C=N\c2ncno2)CC1, C10H16N4O

Rotational constants (GHz): 1.583, 0.271, 0.262

31
C10H16N4O
O -2.57 -2.55 3.10
H 1.79 -1.09 1.57
N -3.00 -1.00 1.58
H 1.94 0.02 -1.96
C 1.84 1.71 -3.08
N 2.12 1.01 -1.84
H 0.80 1.65 -3.42
H 1.91 -1.20 -0.17
H 2.97 0.89 0.62
H -4.48 -0.05 2.84
H -1.68 -0.13 -0.76
H -0.22 -0.60 -1.61
C -0.08 -0.76 0.54
H -0.51 1.87 -1.68
C -2.30 -2.06 1.89
H 1.64 2.58 -0.62
N -1.43 -2.79 1.12
C -0.59 -0.07 -0.73
C 1.88 0.83 0.58
H 1.48 1.35 1.45
H 2.10 2.76 -2.96
N -3.55 -1.71 3.66
C -3.75 -0.84 2.72
H -0.59 1.93 0.07
C -0.48 -2.20 0.51
H 2.47 1.30 -3.87
C -0.14 1.39 -0.78
C 1.44 -0.63 0.64
H 0.13 -2.84 -0.14
H -0.54 -0.27 1.40
C 1.39 1.52 -0.68

CN[C@@H]1CC[C@@H](C=O)CC[C@@]1(CNN)/N=C/[C@H]1CCCS1, C15H28N4OS

Rotational constants (GHz): 0.350, 0.220, 0.169

49
C15H28N4OS
C -2.67 0.08 -1.68
N -0.62 -0.70 4.37
H 4.15 -1.14 2.57
C 2.19 -0.07 -0.81
H -1.47 -0.18 4.56
H 3.32 1.50 -1.72
N 2.44 -0.36 1.67
C 3.56 -1.29 1.66
H -0.55 2.03 1.62
H -4.80 -2.39 -2.17
C -1.75 0.41 -0.55
H -2.11 1.19 0.13
S -4.31 -0.37 -0.97
H -2.56 -3.27 -2.33
N 0.04 -0.06 3.28
H 1.50 -0.35 -1.61
C 0.31 1.70 1.02
H 1.87 3.29 -1.58
H -0.91 -1.64 4.11
H 1.32 -1.55 0.43
H -2.76 -1.08 -3.48
C -2.24 -1.12 -2.52
H 4.23 -1.18 0.80
C 2.57 1.40 -0.93
H -1.56 -0.15 1.98
C 1.41 2.34 -1.29
C -2.67 -2.36 -1.74
H -2.05 -2.45 -0.85
C 1.55 -0.49 0.52
H 3.08 -0.68 -0.95
H -0.50 -1.55 1.86
H 1.01 -0.34 3.31
H -0.59 2.72 -0.67
H -1.17 -1.09 -2.69
C 0.78 1.88 -2.59
H 1.50 1.48 -3.32
H 0.60 3.63 0.22
H -4.41 -2.72 -0.47
H 2.79 0.59 1.74
H 1.16 1.87 1.68
O -0.39 1.97 -2.87
N -0.64 -0.18 -0.38
H 3.06 1.76 -0.03
C -4.13 -2.15 -1.35
C 0.18 0.19 0.78
H -2.81 0.98 -2.29
H 3.18 -2.31 1.67
C 0.39 2.64 -0.19
C -0.51 -0.46 2.00

CN[C@@H]1CC[C@@H](C=O)CC[C@@]1(CNN)/N=C\[C@@H]1CCCS1, C15H28N4OS

Rotational constants (GHz): 0.293, 0.214, 0.175

49
C15H28N4OS
H -0.68 -1.11 -0.24
N 3.44 0.74 0.61
H -1.20 0.88 -1.37
C 0.20 0.50 -2.93
H -1.52 2.86 1.75
H 0.47 1.95 0.22
H 0.41 -2.80 -1.86
H -0.39 2.30 -1.96
C -0.10 -1.00 -2.86
C -0.34 -3.47 0.58
C -3.88 0.58 2.68
C -1.40 0.70 1.64
H 0.11 -1.46 -3.82
C 0.80 1.25 -0.55
O -1.27 1.93 -4.20
H 1.28 0.62 -3.10
C 2.69 -0.32 -0.05
H -3.74 2.00 1.07
C -0.22 1.26 -1.68
H 0.91 -2.15 1.46
H -0.46 -3.97 -0.38
H -1.31 -3.04 0.86
H -1.17 -1.12 -2.68
N 4.84 0.50 0.42
C 0.40 -1.34 -0.33
C 0.67 -1.75 -1.78
H -0.08 -4.23 1.31
H -1.39 0.77 0.56
H -1.67 2.04 3.31
H 2.96 -1.32 0.32
H 2.94 -0.27 -1.10
C -0.06 0.33 2.20
H 3.20 0.70 1.60
C -3.46 1.93 2.12
H -4.84 0.25 2.32
H -0.04 0.33 3.29
H -3.89 0.59 3.77
C -0.47 1.04 -4.17
H 1.74 -1.70 -1.98
H -3.95 2.75 2.65
N 1.02 0.00 1.63
C -1.95 1.99 2.25
N 0.73 -2.48 0.52
H -0.17 0.52 -5.11
H 5.32 1.38 0.58
S -2.61 -0.60 2.11
C 1.18 -0.09 0.15
H 1.73 1.68 -0.93
H 5.19 -0.17 1.10

CN[C@@H]1CC[C@@H](C=O)SC1, C7H13NOS

Rotational constants (GHz): 2.411, 0.643, 0.534

23
C7H13NOS
C 0.63 0.70 -0.10
H 2.94 -1.75 -0.07
N 1.54 -1.03 1.37
H -3.95 1.23 -1.22
C 0.51 -0.74 0.38
H -0.93 -2.01 1.39
H -0.97 -0.31 1.89
H -0.34 0.48 -2.03
H 3.24 -0.12 0.55
C -1.84 0.95 -0.58
H -1.97 1.56 0.32
S -2.22 -0.76 -0.11
H 3.55 -1.51 1.57
O -2.68 1.88 -2.63
C -0.43 1.10 -1.13
H 1.61 0.86 -0.54
C -2.91 1.39 -1.56
C -0.85 -0.98 1.03
H -0.28 2.13 -1.44
H 1.32 -1.91 1.81
C 2.88 -1.11 0.82
H 0.59 -1.40 -0.49
H 0.56 1.35 0.77

CN[C@@H]1CC[C@H](CN)[C@@H]1N(C)C, C9H21N3

Rotational constants (GHz): 0.966, 0.851, 0.596

33
C9H21N3
C -2.31 0.19 1.48
H -2.65 0.78 2.33
C 0.82 -2.47 1.91
H 2.08 0.50 0.09
H -0.06 1.55 -1.79
N -1.21 0.87 0.82
H -1.60 -0.09 -1.00
C -0.75 0.10 -0.32
C 1.54 1.31 -0.39
N 0.66 -1.19 1.24
H -2.02 2.73 1.29
H 0.16 -2.52 -1.73
C 0.75 -0.44 -2.07
H -0.14 -2.94 2.18
C -1.65 2.19 0.41
H 2.00 2.84 -1.67
H 1.18 1.95 0.41
H 2.90 1.51 -1.91
H -1.99 -0.78 1.86
C 0.35 0.74 -1.18
H 1.61 -2.05 -0.85
H 1.75 -0.32 -2.49
N 2.48 2.09 -1.19
H -2.47 2.14 -0.33
C -0.19 -1.28 0.06
H -1.01 -1.99 0.23
H 1.34 -3.17 1.25
H 0.28 -0.50 1.86
H 1.42 -2.34 2.81
H -0.83 2.76 -0.01
C 0.63 -1.70 -1.18
H 0.07 -0.51 -2.92
H -3.16 0.03 0.81

CN[C@@H]1CC[C@H](CN)[C@H]1N(C)C, C9H21N3

Rotational constants (GHz): 1.143, 0.740, 0.545

33
C9H21N3
H 0.84 0.53 2.68
H -0.93 -0.82 -0.30
H 1.41 -1.79 -1.74
C -1.28 2.66 -2.23
H 0.57 -3.97 0.61
H -0.09 -0.29 -2.70
H 1.85 -0.03 0.64
N -0.81 0.43 1.33
H 0.57 1.78 -0.60
H -0.60 -2.86 0.65
H 0.64 1.91 1.59
H -2.27 3.07 -2.40
C 1.18 -0.73 0.13
H -2.09 -0.06 2.89
H 2.29 -2.47 0.66
C 0.65 0.23 -2.09
H 2.62 -0.54 -1.49
C -1.54 -0.56 2.09
H -1.87 1.73 -0.52
H -0.86 2.38 -3.19
C -0.22 -0.09 0.10
H -0.90 -1.32 2.56
H 1.21 0.90 -2.75
H -0.64 3.46 -1.81
N 0.33 -3.04 0.30
C -0.08 0.97 -0.98
H 1.19 -1.92 1.92
N -1.38 1.49 -1.37
C 1.29 -2.07 0.83
H -2.27 -1.06 1.45
C 1.57 -0.78 -1.36
H -0.47 1.70 2.94
C 0.10 1.17 2.17